Computed positions (Å) and forces (eV/Å, ±0.009), a distorted molecule. Atoms in the order of the SMILES, hydrogens last

N#CCSC(=O)CN

Energy above the relaxed shape: 6.151 eV

Positions:
N1 2.796 1.629 -1.972
C2 1.514 1.100 -2.113
C3 0.450 0.490 -2.363
S4 0.301 -0.980 -1.279
C5 -0.353 -0.145 0.342
O6 -0.358 1.141 0.177
C7 -0.372 -1.051 1.433
N8 -1.090 -0.254 2.686
H9 -0.425 0.985 -2.052
H10 0.392 0.018 -3.334
H11 -1.168 -1.830 1.182
H12 0.545 -1.562 1.744
H13 -2.003 0.202 2.526
H14 -0.643 0.427 2.739

Forces:
N1 -11.305 -4.535 -1.157
C2 20.933 10.120 2.979
C3 -8.175 -6.143 -1.190
S4 -0.789 -0.900 1.674
C5 3.237 6.042 -5.826
O6 -0.967 -5.425 2.135
C7 -5.072 -0.076 3.756
N8 -7.657 -14.044 -2.450
H9 -1.299 1.097 -0.266
H10 -0.230 0.273 -0.507
H11 1.288 0.658 0.222
H12 -0.175 0.642 -0.151
H13 0.172 -1.433 -0.879
H14 10.038 13.725 1.661